## Reaction energies (computed, isolated molecules, 298.15 K, ±0.019 to 0.05 eV)

reaction	type	ΔH (eV)	ΔG (eV)
C=CCNCBr + [H][H] = CCCNCBr	hydrogenation of the C=C bond	-1.309	-0.943
C=CCNCBr + N = C=CCNCN + Br	exchange of bromine for amino	0.378	0.399
C=CCNCBr + BrBr = BrCNCC(Br)CBr	addition of bromine to the C=C bond	-1.308	-0.804
C=CCNCBr + Cl = C=CCNCCl + Br	exchange of bromine for chlorine	0.119	0.115
C=CCNCBr + O = CC(O)CNCBr	addition of water to the C=C bond	-0.585	-0.090
C=CCNCBr + C=CC=C = BrCNCC1CC=CCC1	Diels-Alder reaction with 1,3-butadiene	-1.712	-1.072
C=CCNCBr + Br = BrCCCNCBr	addition of hydrogen bromide to the C=C bond	-0.717	-0.262
C=CCNCBr + Cl = ClCCCNCBr	addition of hydrogen chloride to the C=C bond	-0.654	-0.191
NCc1ccccc1CN + ClCl = NCc1cccc(Cl)c1CN + Cl	chlorination of the aromatic ring	-1.279	-1.247
NCc1ccccc1CN + O[N+](=O)[O-] = NCc1ccc([N+](=O)[O-])cc1CN + O	nitration of the aromatic ring with nitric acid	-1.354	-1.295
NCc1ccccc1CN + C = CN + Cc1ccccc1CN	exchange of groups with methane	0.217	0.113
NCc1ccccc1CN + O[N+](=O)[O-] = NCc1cccc([N+](=O)[O-])c1CN + O	nitration of the aromatic ring with nitric acid	-1.225	-1.143
NCc1ccccc1CN + ClCl = NCc1ccccc1C(N)Cl + Cl	chlorination of a saturated carbon	-1.444	-1.417
NCc1ccccc1CN + ClCl = NCc1ccc(Cl)cc1CN + Cl	chlorination of the aromatic ring	-1.251	-1.234
C=C(COC=CC)CC(C)=O + CN = C=C(COC=CC)CC(C)=NC + O	imine formation with methylamine	0.007	0.079
C=C(COC=CC)CC(C)=O + ClCl = C=C(CC(C)=O)C(Cl)OC=CC + Cl	chlorination of a saturated carbon	-1.334	-1.291
C=C(COC=CC)CC(C)=O + NO = C=C(COC=CC)CC(C)=NO + O	oxime formation	-0.452	-0.377
C=C(COC=CC)CC(C)=O + BrBr = C=C(COC(Br)C(C)Br)CC(C)=O	addition of bromine to the C=C bond	-1.349	-0.814
C=C(COC=CC)CC(C)=O + C=CC=C = C=C(COC1CC=CCC1C)CC(C)=O	Diels-Alder reaction with 1,3-butadiene	-1.662	-0.986
C=C(COC=CC)CC(C)=O + Br = C=C(COCC(C)Br)CC(C)=O	addition of hydrogen bromide to the C=C bond	-0.674	-0.164
C=C(COC=CC)CC(C)=O + Cl = CC=COCC(CCl)CC(C)=O	addition of hydrogen chloride to the C=C bond	-0.594	-0.134
C=C(COC=CC)CC(C)=O + C=CC=C = CC=COCC1(CC(C)=O)CC=CCC1	Diels-Alder reaction with 1,3-butadiene	-1.731	-1.042
COC(=O)c1ccc(C(C)=O)nc1 + C#N = COC(=O)c1ccc(C(C)(O)C#N)nc1	addition of hydrogen cyanide to the carbonyl group	-0.436	0.077
COC(=O)c1ccc(C(C)=O)nc1 + O = COC(=O)c1ccc(C(C)(O)O)nc1	hydration of the carbonyl group	-0.212	0.312
COC(=O)c1ccc(C(C)=O)nc1 + ClCl = COC(=O)c1ccc(C(=O)CCl)nc1 + Cl	chlorination of a saturated carbon	-1.047	-1.012
COC(=O)c1ccc(C(C)=O)nc1 + CO = COC(=O)c1ccc(C(C)(O)OC)nc1	addition of methanol to the carbonyl group	-0.414	0.178
COC(=O)c1ccc(C(C)=O)nc1 + O[N+](=O)[O-] = COC(=O)c1ccc(C(C)=O)nc1[N+](=O)[O-] + O	nitration of the aromatic ring with nitric acid	-0.991	-0.929
COC(=O)c1ccc(C(C)=O)nc1 + [H][H] = COC(=O)c1ccc(C(C)O)nc1	hydrogenation of the C=O bond	-0.647	-0.251
COC(=O)c1ccc(C(C)=O)nc1 + ClCl = COC(=O)c1cnc(C(C)=O)cc1Cl + Cl	chlorination of the aromatic ring	-1.042	-1.014
COC(=O)c1ccc(C(C)=O)nc1 + O[N+](=O)[O-] = COC(=O)c1cnc(C(C)=O)c([N+](=O)[O-])c1 + O	nitration of the aromatic ring with nitric acid	-0.889	-0.825
CC(=O)c1cccc(C(=O)NCS(C)(=O)=O)c1 + O = CC(=O)c1cccc(C(=O)O)c1 + CS(=O)(=O)CN	hydrolysis of the C(=O)-N bond	0.201	0.096
CC(=O)c1cccc(C(=O)NCS(C)(=O)=O)c1 + O[N+](=O)[O-] = CC(=O)c1cc(C(=O)NCS(C)(=O)=O)cc([N+](=O)[O-])c1 + O	nitration of the aromatic ring with nitric acid	-1.221	-1.153
CC(=O)c1cccc(C(=O)NCS(C)(=O)=O)c1 + NO = CC(=NO)c1cccc(C(=O)NCS(C)(=O)=O)c1 + O	oxime formation	-0.352	-0.274
CC(=O)c1cccc(C(=O)NCS(C)(=O)=O)c1 + O = CC(O)(O)c1cccc(C(=O)NCS(C)(=O)=O)c1	hydration of the carbonyl group	-0.168	0.349
CC(=O)c1cccc(C(=O)NCS(C)(=O)=O)c1 + ClCl = CC(=O)c1ccc(Cl)c(C(=O)NCS(C)(=O)=O)c1 + Cl	chlorination of the aromatic ring	-1.168	-1.138
CC(=O)c1cccc(C(=O)NCS(C)(=O)=O)c1 + C#N = CC(O)(C#N)c1cccc(C(=O)NCS(C)(=O)=O)c1	addition of hydrogen cyanide to the carbonyl group	-0.327	0.178
CC(=O)c1cccc(C(=O)NCS(C)(=O)=O)c1 + C = CC + CS(=O)(=O)CNC(=O)c1cccc(C=O)c1	exchange of groups with methane	0.391	0.353
CC(=O)c1cccc(C(=O)NCS(C)(=O)=O)c1 + CO = COC(C)(O)c1cccc(C(=O)NCS(C)(=O)=O)c1	addition of methanol to the carbonyl group	-0.168	0.406